**Geometry and vibrations, calculated (isolated molecules, Å, at the energy minimum)**

CCSSCCO, C4H10OS2

17
CCSSCCO C4H10OS2
H 1.483 -1.550 1.391
H 0.015 -3.206 0.617
H -1.475 1.580 -1.846
H 0.334 1.948 -0.113
C 0.528 -1.818 1.851
H -0.287 0.183 1.684
H -1.501 -1.099 1.853
C 0.557 1.648 -1.136
O 0.176 -3.155 1.564
H 1.518 2.089 -1.407
H -0.273 1.804 -3.119
H -0.689 3.148 -2.045
S -0.839 -0.907 -0.388
C -0.536 2.070 -2.097
C -0.541 -0.839 1.405
S 0.886 -0.139 -1.149
H 0.643 -1.757 2.933

Vibrational wavenumbers, cm⁻¹: 45, 57, 91, 149, 172, 220, 275, 324, 362, 398, 489, 522, 657, 664, 768, 840, 945, 989, 1036, 1053, 1082, 1100, 1191, 1216, 1276, 1295, 1308, 1387, 1414, 1424, 1448, 1467, 1498, 1510, 1514, 3028, 3042, 3049, 3051, 3098, 3099, 3114, 3119, 3134, 3794
Zero-point energy: 88.2 kcal/mol
Entropy at 298.15 K (vibrations below 60 cm^-1 counted as 60): 408.0 J/(mol K)
Rotational constants (GHz): 4.036, 0.875, 0.847

CC(C)(C)CC(=S)OCBr, C7H13BrOS

23
CC(C)(C)CC(=S)OCBr C7H13BrOS
C -1.484 0.794 -0.941
H -1.519 -1.523 -2.388
S 1.156 2.594 0.599
C 1.188 0.971 0.533
H 1.624 -0.711 -0.664
Br -0.126 1.082 3.701
H 1.208 0.765 -1.557
C -0.522 -1.125 -2.199
H -0.174 -2.131 0.355
C -0.496 -0.367 -0.873
C 1.588 0.725 2.856
H 2.108 1.675 2.805
O 1.425 0.158 1.589
C 0.953 0.150 -0.696
H 0.180 -1.961 -2.188
C -0.892 -1.316 0.256
H -0.955 -0.802 1.214
H -2.483 0.414 -1.159
H -0.257 -0.468 -3.029
H -1.208 1.500 -1.725
H -1.870 -1.749 0.041
H -1.528 1.339 0.001
H 2.084 -0.014 3.468

Vibrational wavenumbers, cm⁻¹: 18, 47, 74, 89, 174, 230, 254, 268, 288, 295, 317, 338, 374, 398, 423, 436, 570, 624, 653, 766, 778, 898, 926, 947, 955, 957, 966, 1034, 1054, 1087, 1126, 1225, 1237, 1264, 1273, 1301, 1325, 1341, 1365, 1404, 1410, 1435, 1473, 1476, 1485, 1490, 1492, 1512, 1515, 1523, 3025, 3029, 3032, 3046, 3101, 3103, 3104, 3109, 3115, 3116, 3119, 3122, 3212
Zero-point energy: 120.3 kcal/mol
Entropy at 298.15 K (vibrations below 60 cm^-1 counted as 60): 461.7 J/(mol K)
Rotational constants (GHz): 1.246, 0.460, 0.403

C=CC[C@H](/C=C\c1ccc(C#N)cc1)OC=C, C15H15NO

32
C=CC[C@H](/C=C\c1ccc(C#N)cc1)OC=C C15H15NO
C 2.184 -0.527 2.330
C 1.496 3.697 -0.615
H -0.659 0.055 -3.296
C -0.713 0.244 1.893
C -1.856 -2.296 -0.479
C -1.070 -0.139 -1.197
H -0.896 0.449 2.942
H 1.115 -1.645 0.861
H 2.493 -2.492 1.758
C -1.574 -0.547 1.241
C 0.377 2.385 1.190
C 1.901 -1.605 1.598
C -1.327 -1.922 -2.794
H -2.397 -0.968 1.807
C 0.534 0.876 1.355
O 1.599 0.697 2.291
C -0.984 -0.602 -2.502
H -0.526 2.587 0.611
C 1.563 3.008 0.524
H -2.199 -2.953 0.309
H 2.379 4.123 -1.068
H 0.228 2.809 2.186
H 0.829 0.431 0.402
H 2.520 2.861 1.009
C -1.238 -2.405 -4.141
H 0.551 3.860 -1.118
H -0.834 0.895 -0.990
H 2.972 -0.534 3.070
H -2.042 -3.789 -2.010
N -1.167 -2.799 -5.228
C -1.489 -0.982 -0.162
C -1.770 -2.770 -1.777

Vibrational wavenumbers, cm⁻¹: 23, 32, 48, 63, 81, 101, 106, 141, 164, 177, 228, 234, 264, 322, 357, 387, 401, 412, 446, 477, 528, 547, 570, 597, 638, 660, 674, 709, 716, 751, 776, 825, 839, 846, 856, 873, 939, 952, 979, 984, 990, 992, 998, 1009, 1029, 1038, 1074, 1098, 1131, 1167, 1195, 1208, 1225, 1230, 1240, 1272, 1295, 1316, 1319, 1341, 1354, 1366, 1390, 1428, 1448, 1452, 1459, 1480, 1545, 1600, 1657, 1678, 1692, 1695, 2280, 3035, 3057, 3090, 3140, 3149, 3168, 3171, 3176, 3186, 3199, 3205, 3210, 3214, 3235, 3270
Zero-point energy: 162.9 kcal/mol
Entropy at 298.15 K (vibrations below 60 cm^-1 counted as 60): 546.4 J/(mol K)
Rotational constants (GHz): 0.703, 0.258, 0.225

C[C@H](Cl)N=O, C2H4ClNO

9
C[C@H](Cl)N=O C2H4ClNO
C -0.252 -0.218 -0.438
O 1.057 0.811 -1.951
H 0.166 1.242 1.063
Cl -0.664 -1.932 -0.596
C -0.085 0.183 1.006
H 0.712 -0.400 1.463
H -0.996 0.366 -0.975
H -1.011 0.008 1.547
N 1.075 -0.059 -1.119

Vibrational wavenumbers, cm⁻¹: 55, 233, 297, 349, 384, 511, 764, 853, 1019, 1094, 1126, 1276, 1323, 1412, 1493, 1495, 1592, 3053, 3114, 3138, 3155
Zero-point energy: 39.7 kcal/mol
Entropy at 298.15 K (vibrations below 60 cm^-1 counted as 60): 323.4 J/(mol K)
Rotational constants (GHz): 6.246, 2.997, 2.180